Vibrations, calculated (isolated molecules, harmonic)

COc1ccc(/C=C/C=C\C=C\CC#N)cc1, C15H15NO:

Vibrational wavenumbers, cm⁻¹: 16, 29, 32, 60, 81, 100, 128, 159, 161, 184, 223, 241, 247, 267, 314, 356, 372, 398, 416, 418, 469, 503, 538, 561, 638, 661, 664, 724, 754, 785, 821, 826, 842, 868, 879, 886, 948, 959, 964, 975, 994, 1013, 1028, 1042, 1057, 1082, 1130, 1174, 1182, 1196, 1212, 1229, 1238, 1251, 1292, 1295, 1299, 1327, 1339, 1351, 1355, 1371, 1442, 1463, 1474, 1481, 1507, 1517, 1553, 1616, 1630, 1657, 1676, 1698, 2302, 3024, 3046, 3080, 3093, 3136, 3149, 3160, 3162, 3168, 3171, 3175, 3184, 3193, 3207, 3221
Zero-point energy: 683 kJ/mol
Entropy at 298.15 K (vibrations below 60 cm^-1 counted as 60): 553.1 J/(mol K)
Rotational constants (GHz): 0.826, 0.158, 0.133

NC(=O)CC(=O)O, C3H5NO3:

Vibrational wavenumbers, cm⁻¹: 36, 52, 246, 366, 397, 416, 485, 573, 579, 659, 694, 720, 890, 936, 969, 1126, 1180, 1225, 1302, 1388, 1415, 1452, 1622, 1770, 1804, 3060, 3154, 3565, 3717, 3764
Zero-point energy: 237 kJ/mol
Entropy at 298.15 K (vibrations below 60 cm^-1 counted as 60): 352.5 J/(mol K)
Rotational constants (GHz): 5.734, 1.765, 1.385

ON[C@H]1CCCCCN1, C6H14N2O:

Vibrational wavenumbers, cm⁻¹: 72, 150, 185, 214, 273, 314, 320, 353, 376, 459, 487, 539, 596, 757, 808, 819, 866, 899, 920, 928, 971, 1006, 1042, 1056, 1096, 1110, 1153, 1168, 1205, 1223, 1251, 1274, 1301, 1308, 1341, 1355, 1376, 1381, 1399, 1401, 1406, 1431, 1481, 1485, 1494, 1496, 1503, 1507, 1528, 2939, 2973, 3016, 3025, 3027, 3042, 3069, 3072, 3074, 3080, 3092, 3464, 3521, 3842
Zero-point energy: 552 kJ/mol
Entropy at 298.15 K (vibrations below 60 cm^-1 counted as 60): 384.1 J/(mol K)
Rotational constants (GHz): 2.810, 1.158, 0.890